Computed bond dissociation enthalpies of C=CCOCC(=O)O (gas phase, 298.15 K, from a machine-learned potential, ±0.5 kcal/mol)

bond: radicals formed | bond dissociation enthalpy (kcal/mol)
C-H: [CH]=CCOCC(=O)O + [H] (hydrogen atom) | 111.9
O-H: C=CCOCC([O])=O + [H] (hydrogen atom) | 110.1
C-H: C=[C]COCC(=O)O + [H] (hydrogen atom) | 109.6
C-O: C=CCOC[C]=O + [OH] (hydroxyl radical) | 108.0
C-C: [CH]=C (vinyl radical) + [CH2]OCC(=O)O | 97.9
C-H: C=CCO[CH]C(=O)O + [H] (hydrogen atom) | 87.7
C-C: [CH2]OCC=C + O=[C]O | 87.1
C-H: C=C[CH]OCC(=O)O + [H] (hydrogen atom) | 81.8
C-O: C=CC[O] + [CH2]C(=O)O | 79.5
C-O: [CH2]C=C (allyl radical) + [O]CC(=O)O | 71.5